Heats of reaction (computed, gas phase, 298.15 K, from a machine-learned potential, ±3 kJ/mol)

| reaction | type | ΔH (kJ/mol) |
| --- | --- | --- |
| C=Cc1cc(Cl)c(O)cn1 + hydrogen chloride, Cl -> C=Cc1ccc(O)cn1 + chlorine, ClCl | reverse of the chlorination of the aromatic ring | 126.0 |
| CCc1ccc(O)cn1 -> C=Cc1ccc(O)cn1 + hydrogen, [H][H] | reverse of the hydrogenation of the C=C bond | 117.6 |
| Oc1ccc(CCCl)nc1 -> C=Cc1ccc(O)cn1 + hydrogen chloride, Cl | reverse of the addition of hydrogen chloride to the C=C bond | 55.4 |
| CC(Cl)c1ccc(O)nc1 -> C=Cc1ccc(O)nc1 + hydrogen chloride, Cl | reverse of the addition of hydrogen chloride to the C=C bond | 58.2 |
| Oc1ccc(CCBr)cn1 -> C=Cc1ccc(O)nc1 + hydrogen bromide, Br | reverse of the addition of hydrogen bromide to the C=C bond | 60.8 |
| CC(Br)c1ccc(O)nc1 -> C=Cc1ccc(O)nc1 + hydrogen bromide, Br | reverse of the addition of hydrogen bromide to the C=C bond | 67.7 |
| C=Cc1ccc(O)nc1Cl + hydrogen chloride, Cl -> C=Cc1ccc(O)nc1 + chlorine, ClCl | reverse of the chlorination of the aromatic ring | 124.2 |
| CCc1ccc(CCl)cn1 + hydrogen chloride, Cl -> CCc1ccc(C)cn1 + chlorine, ClCl | reverse of the chlorination of a saturated carbon | 112.9 |
| CCc1ccc(C)c(Cl)n1 + hydrogen chloride, Cl -> CCc1ccc(C)cn1 + chlorine, ClCl | reverse of the chlorination of the aromatic ring | 134.5 |
| Cc1ccc(CCCl)nc1 + hydrogen chloride, Cl -> CCc1ccc(C)cn1 + chlorine, ClCl | reverse of the chlorination of a saturated carbon | 122.8 |
| CCc1cc([N+](=O)[O-])c(C)cn1 + water, O -> CCc1ccc(C)cn1 + nitric acid, O[N+](=O)[O-] | reverse of the nitration of the aromatic ring with nitric acid | 115.6 |
| CCc1ccc(N)c([N+](=O)[O-])n1 + water, O -> CCc1ccc(N)cn1 + nitric acid, O[N+](=O)[O-] | reverse of the nitration of the aromatic ring with nitric acid | 131.6 |
| Nc1ccc(CCCl)nc1 + hydrogen chloride, Cl -> CCc1ccc(N)cn1 + chlorine, ClCl | reverse of the chlorination of a saturated carbon | 123.6 |
| CCc1cc(Cl)c(N)cn1 + hydrogen chloride, Cl -> CCc1ccc(N)cn1 + chlorine, ClCl | reverse of the chlorination of the aromatic ring | 128.3 |
| CCc1ccc(O)c([N+](=O)[O-])n1 + water, O -> CCc1ccc(O)cn1 + nitric acid, O[N+](=O)[O-] | reverse of the nitration of the aromatic ring with nitric acid | 139.7 |
| Oc1ccc(CCCl)nc1 + hydrogen chloride, Cl -> CCc1ccc(O)cn1 + chlorine, ClCl | reverse of the chlorination of a saturated carbon | 122.5 |
| CCc1ccc(O)c(Cl)n1 + hydrogen chloride, Cl -> CCc1ccc(O)cn1 + chlorine, ClCl | reverse of the chlorination of the aromatic ring | 139.1 |
| CCc1cc(Cl)c(O)cn1 + hydrogen chloride, Cl -> CCc1ccc(O)cn1 + chlorine, ClCl | reverse of the chlorination of the aromatic ring | 126.7 |